**Enthalpies of homolysis (computed, gas phase, 298.15 K, ±0.02 eV)**

C=Cc1ncccc1N(C)C

bond: radicals formed; enthalpy of homolysis (eV)
C-N: C=Cc1ncccc1[N]C + [CH3] (methyl radical); 2.944
C-H: [CH2]N(C)c1cccnc1C=C + [H] (hydrogen atom); 4.007
C-N: C=Cc1[c]cccn1 + C[N]C; 4.021
C-H: C=[C]c1ncccc1N(C)C + [H] (hydrogen atom); 4.539
C-H: C=Cc1n[c]ccc1N(C)C + [H] (hydrogen atom); 4.656
C-C: [CH]=C (vinyl radical) + CN(C)c1[c]nccc1; 4.679
C-H: C=Cc1ncc[c]c1N(C)C + [H] (hydrogen atom); 4.834
C-H: [CH]=Cc1ncccc1N(C)C + [H] (hydrogen atom); 4.853
C-H: C=Cc1nc[c]cc1N(C)C + [H] (hydrogen atom); 4.883

FC1=NCCO1

C-H: FC1=N[CH]CO1 + [H] (hydrogen atom); 3.931
C-H: FC1=NC[CH]O1 + [H] (hydrogen atom); 4.189
C-F: [F] (fluorine atom) + [C]1=NCCO1; 5.671

CC(=O)NC=CC(=O)OCCCl

C-Cl: [CH2]COC(=O)C=CNC(C)=O + [Cl] (chlorine atom); 3.665
C-C: [CH2]OC(=O)C=CNC(C)=O + [CH2]Cl; 3.775
C-N: C[C]=O (acetyl radical) + [NH]C=CC(=O)OCCCl; 3.846
C-O: CC(=O)NC=CC([O])=O + [CH2]CCl; 3.907
C-C: [CH3] (methyl radical) + O=[C]NC=CC(=O)OCCCl; 3.946
C-H: CC(=O)NC=CC(=O)OC[CH]Cl + [H] (hydrogen atom); 4.229
C-H: [CH2]C(=O)NC=CC(=O)OCCCl + [H] (hydrogen atom); 4.240
C-H: CC(=O)NC=CC(=O)O[CH]CCl + [H] (hydrogen atom); 4.275
C-O: CC(=O)NC=C[C]=O + [O]CCCl; 4.405
N-H: CC(=O)[N]C=CC(=O)OCCCl + [H] (hydrogen atom); 4.443
C-H: CC(=O)N[C]=CC(=O)OCCCl + [H] (hydrogen atom); 4.935
C-C: [CH]=CNC(C)=O + O=[C]OCCCl; 4.952
C-H: CC(=O)NC=[C]C(=O)OCCCl + [H] (hydrogen atom); 5.047
C-N: CC([NH])=O + [CH]=CC(=O)OCCCl; 5.138

CC(C)S(C)(=O)=O

C-S: CC(C)[S](=O)=O + [CH3] (methyl radical); 3.077
C-S: C[CH]C (isopropyl radical) + C[S](=O)=O; 3.096
C-C: [CH3] (methyl radical) + C[CH]S(C)(=O)=O; 3.919
C-H: C[C](C)S(C)(=O)=O + [H] (hydrogen atom); 4.207
C-H: [CH2]C(C)S(C)(=O)=O + [H] (hydrogen atom); 4.380
C-H: [CH2]S(=O)(=O)C(C)C + [H] (hydrogen atom); 4.520

CCC1CC(C#N)CCC1=O

C-C: [CH2]C (ethyl radical) + N#CC1C[CH]C(=O)CC1; 3.532
C-H: CC[C]1CC(C#N)CCC1=O + [H] (hydrogen atom); 3.844
C-C: [CH3] (methyl radical) + [CH2]C1CC(C#N)CCC1=O; 3.897
C-H: CCC1C[C](C#N)CCC1=O + [H] (hydrogen atom); 3.956
C-H: CCC1CC(C#N)C[CH]C1=O + [H] (hydrogen atom); 4.034
C-H: C[CH]C1CC(C#N)CCC1=O + [H] (hydrogen atom); 4.303
C-H: CCC1[CH]C(C#N)CCC1=O + [H] (hydrogen atom); 4.342
C-H: CCC1CC(C#N)[CH]CC1=O + [H] (hydrogen atom); 4.343
C-H: [CH2]CC1CC(C#N)CCC1=O + [H] (hydrogen atom); 4.410
C-C: CCC1C[CH]CCC1=O + [C]#N; 5.192

C#Cc1ccc(F)cc1 ((4-fluorophenyl)acetylene)

C-H: C#Cc1[c]cc(F)cc1 + [H] (hydrogen atom); 4.955
C-H: C#Cc1c[c]c(F)cc1 + [H] (hydrogen atom); 5.005
C-F: C#Cc1cc[c]cc1 + [F] (fluorine atom); 5.490
C-H: [C]#Cc1ccc(F)cc1 + [H] (hydrogen atom); 5.664
C-C: [C]#C + Fc1cc[c]cc1; 6.086